Computed bonds broken and formed (gas phase, 298.15 K, bond dissociation enthalpies in kJ/mol, ±2 kJ/mol)

CSCNC(=O)C(C)CNC(C)=O + [H][H] → CCC(=O)NCSC + CNC(C)=O
Broken: C-C in CSCNC(=O)C(C)CNC(C)=O 332.9, H-H in [H][H] 435.4
Formed: C-H in CCC(=O)NCSC 390.2, C-H in CNC(C)=O 391.9
ΔH = 768.3 - 782.1 = -13.8 kJ/mol

NCC1CCC(N)CC1 + Cl → NCCl + NC1CCCCC1
Broken: C-C in NCC1CCC(N)CC1 341.1, Cl-H in Cl 431.1
Formed: C-Cl in NCCl 342.8, C-H in NC1CCCCC1 414.7
ΔH = 772.2 - 757.5 = 14.7 kJ/mol

CC(=O)OCN(C=O)CS + C → CC(C)=O + O=CN(CO)CS
Broken: C-O in CC(=O)OCN(C=O)CS 420.8, C-H in C 438.0
Formed: C-C in CC(C)=O 352.2, O-H in O=CN(CO)CS 447.2
ΔH = 858.8 - 799.4 = 59.4 kJ/mol

CS(=O)C(CC=O)Cc1ccc(Cl)cc1 + C → CCC(Cc1ccc(Cl)cc1)S(C)=O + C=O
Broken: C-C in CS(=O)C(CC=O)Cc1ccc(Cl)cc1 342.2, C-H in C 438.0
Formed: C-C in CCC(Cc1ccc(Cl)cc1)S(C)=O 364.2, C-H in C=O 368.5
ΔH = 780.2 - 732.7 = 47.5 kJ/mol